Enthalpies of isomers of C11H16O3, computed (gas phase, 298.15 K, machine-learned potential, ±0.6 kcal/mol):

{"isomer": "C=CC/C=C/CO[C@H](C=C)C(=O)OC", "relative_enthalpy_kcal_per_mol": 41.0}
{"isomer": "C=C[C@H](CC(=O)O)C[C@@H](C=C)[C@@H]1CO1", "relative_enthalpy_kcal_per_mol": 29.9}
{"isomer": "C=C[C@H](CC(C)=O)OC(=O)CC1CC1", "relative_enthalpy_kcal_per_mol": 15.0}
{"isomer": "C=C[C@H](OC(=O)CCC(C)=O)C1CC1", "relative_enthalpy_kcal_per_mol": 12.9}
{"isomer": "CC#CCC(=O)O[C@H](C)CCC(C)=O", "relative_enthalpy_kcal_per_mol": 12.5}
{"isomer": "COC(=O)[C@H]1CC[C@H](C2CCC2)C1=O", "relative_enthalpy_kcal_per_mol": 0.0}